**Enthalpies of isomers, calculated (isolated molecules, 298.15 K)**

C7H13N (±0.18 kcal/mol):

| isomer | ΔH relative to the lowest isomer listed (kcal/mol) |
| --- | --- |
| CC(C)(C)/C=C/C=N | 0.0 |
| CC(C)(C)/C=C\C=N | 5.2 |

C15H27NOS (±0.8 kcal/mol):

| isomer | ΔH relative to the lowest isomer listed (kcal/mol) |
| --- | --- |
| CCCN[C@H]1CC[C@]23OCCC[C@H]2CC[C@H]3SC1 | 0.0 |
| C1CCSC[C@H](N[C@H]2C[C@H]3CCCO[C@H]3C2)CC1 | 2.8 |
| CN1SCC[C@H]1O[C@H]1CC[C@@H]2CCCCC[C@H]2C1 | 3.0 |
| C=C[C@]12C[C@H](SC)[C@@H](CCC(C)C)C[C@@]1(OC)N2 | 28.7 |

C4H10N2S (±0.17 kcal/mol):

| isomer | ΔH relative to the lowest isomer listed (kcal/mol) |
| --- | --- |
| CS/C=N/CCN | 0.0 |
| CS/C=N\CCN | 1.7 |

C7H15NO (±0.19 kcal/mol):

| isomer | ΔH relative to the lowest isomer listed (kcal/mol) |
| --- | --- |
| C/N=C(\CC(C)C)OC | 0.0 |
| C/N=C(/CC(C)C)OC | 4.4 |

C10H6N2O (±0.6 kcal/mol):

| isomer | ΔH relative to the lowest isomer listed (kcal/mol) |
| --- | --- |
| N#Cc1coc(-c2ccccc2)n1 | 0.0 |
| N#Cc1nc(-c2ccccc2)co1 | 6.1 |
| N#Cc1cc(-c2ccccc2)on1 | 26.5 |

C8H10NO2P (±0.5 kcal/mol):

| isomer | ΔH relative to the lowest isomer listed (kcal/mol) |
| --- | --- |
| CP(C)c1ccncc1C(=O)O | 0.0 |
| Nc1ccc(C[P@H]C(=O)O)cc1 | 1.1 |
| C[P@](CC(=O)O)c1cccnc1 | 1.3 |
| CP(C)c1ccc([N+](=O)[O-])cc1 | 69.3 |
| C[P@](C[N+](=O)[O-])c1ccccc1 | 70.8 |
| C[P@H]Cc1ccc([N+](=O)[O-])cc1 | 72.0 |

C12H14F3NOS (±0.3 kcal/mol):

| isomer | ΔH relative to the lowest isomer listed (kcal/mol) |
| --- | --- |
| O=C(C[C@H]1CCC[C@@H](C(F)(F)F)C1)c1ccns1 | 0.0 |
| O=C(C[C@H]1CCC[C@H](C(F)(F)F)C1)c1ccns1 | 2.7 |

C9H11N (±0.5 kcal/mol):

| isomer | ΔH relative to the lowest isomer listed (kcal/mol) |
| --- | --- |
| C/C=C/c1ccc(N)cc1 | 0.0 |
| C/C=N/Cc1ccccc1 | 6.3 |
| C=Cc1ccccc1CN | 8.5 |
| C=Cc1cccc(NC)c1 | 9.1 |
| Cc1ccc([C@H]2CN2)cc1 | 17.3 |
| CC[C@@H]1C=C[C@H](C#N)C=C1 | 19.8 |
| C#CC[C@H](C#N)CCC=C | 52.8 |
| C#CC[C@@H]1C=C[C@@H](N)C=C1 | 56.1 |